Weakest bonds (calculated, isolated molecules, 298.15 K, ±0.6 kcal/mol)

molecule: weakest bond, bond dissociation enthalpy (kcal/mol)
O=C1CC(Cc2ccccc2)CN1[N+](=O)[O-]: N-N, 47.0
COOCC(=O)NCC(C)C: O-O, 38.1